**Binding of pairs of molecules, computed (isolated molecules, best geometry found, against the relaxed molecules far apart, machine-learned potential, ±0.4 kJ/mol)**

pair: interaction energy (kJ/mol); closest contact
NCC=C=O with aniline (Nc1ccccc1): -26.7; N···H 2.15 Å
C[C@@H](Br)C=O with chloromethane (CCl): -15.5; O···H 2.36 Å
pyrrole (c1cc[nH]c1) with benzonitrile (N#Cc1ccccc1): -30.9; H···N 2.37 Å
C=COCBr with benzonitrile (N#Cc1ccccc1): -11.2; H···N 2.45 Å
CSC[S@@](C)=O with furan (c1ccoc1): -22.4; O···H 2.31 Å
C[C@@](O)(S)C#N with phenol (Oc1ccccc1): -36.1; H···O 1.85 Å
CB[Si](C)(C)C with pyrrole (c1cc[nH]c1): -33.4; B···C 2.37 Å
C=CC(=C)OC with hydrogen sulfide (S): -14.7; O···H 2.61 Å